A distorted molecule, calculated positions (Å), displacements from the relaxed shape (Å), forces (eV/Å, ±0.009) and work on the way back, half of force times distance (eV). Atoms in the order of the SMILES, hydrogens last

**O=C(S)Cc1ccc(C(F)(F)F)cc1**

| atom | x (Å) | y (Å) | z (Å) | dx (Å) | dy (Å) | dz (Å) | Fx (eV/Å) | Fy (eV/Å) | Fz (eV/Å) | work (eV) |
| --- | --- | --- | --- | --- | --- | --- | --- | --- | --- | --- |
| O1 | -2.414 | -0.944 | -2.622 | 0.032 | 0.038 | -0.096 | -0.903 | 1.173 | 0.464 | 0.014 |
| C2 | -1.380 | -0.368 | -2.783 | -0.017 | 0.124 | -0.080 | 1.820 | -1.817 | 0.223 | 0.137 |
| S3 | -0.114 | -1.268 | -3.704 | -0.026 | -0.011 | -0.017 | -0.374 | -0.939 | -0.644 | -0.016 |
| C4 | -0.753 | 0.867 | -1.988 | 0.169 | 0.051 | 0.084 | -10.918 | 0.295 | -7.673 | 1.237 |
| C5 | -0.395 | 0.521 | -0.795 | -0.053 | -0.027 | -0.089 | 1.827 | -2.566 | 9.975 | 0.458 |
| C6 | -1.252 | 0.077 | 0.300 | -0.075 | -0.083 | -0.043 | 5.171 | 1.950 | 0.127 | 0.278 |
| C7 | -0.713 | -0.009 | 1.622 | -0.063 | 0.102 | 0.025 | -0.961 | -1.936 | -1.526 | 0.088 |
| C8 | 0.668 | -0.039 | 1.786 | -0.052 | -0.039 | -0.023 | 5.346 | 2.207 | -0.054 | 0.181 |
| C9 | 1.346 | -0.282 | 3.305 | 0.060 | -0.048 | 0.129 | 4.908 | 8.009 | -9.478 | 0.656 |
| F10 | 1.438 | 0.903 | 3.963 | 0.122 | 0.005 | 0.066 | -0.241 | -0.969 | 0.420 | 0.003 |
| F11 | 2.674 | -0.682 | 3.142 | 0.134 | 0.012 | 0.014 | -1.844 | -0.315 | 0.855 | 0.119 |
| F12 | 0.577 | -1.042 | 3.736 | 0.014 | 0.074 | -0.138 | -5.160 | -7.382 | 6.691 | 0.771 |
| C13 | 1.677 | 0.377 | 0.690 | 0.114 | -0.001 | -0.081 | -9.075 | -1.199 | 1.138 | 0.563 |
| C14 | 0.931 | 0.654 | -0.548 | -0.099 | 0.007 | -0.065 | 4.265 | -1.408 | 4.652 | 0.367 |
| H15 | -0.872 | -2.448 | -3.960 | -0.061 | -0.094 | -0.021 | 0.786 | 1.661 | 0.406 | 0.106 |
| H16 | -0.206 | 1.378 | -2.630 | -0.021 | 0.069 | 0.074 | 3.298 | 2.079 | -2.413 | 0.052 |
| H17 | -1.788 | 1.456 | -2.030 | 0.019 | 0.012 | -0.033 | 1.866 | -0.524 | 0.527 | -0.006 |
| H18 | -2.238 | 0.130 | 0.150 | 0.002 | 0.066 | -0.019 | -3.688 | -0.252 | -0.458 | 0.008 |
| H19 | -1.459 | -0.403 | 2.365 | -0.159 | 0.009 | -0.042 | 1.197 | 0.789 | -0.333 | 0.085 |
| H20 | 2.692 | 0.385 | 0.865 | 0.066 | -0.070 | -0.075 | 1.877 | 0.124 | 0.063 | -0.055 |
| H21 | 1.704 | 0.799 | -1.203 | 0.018 | -0.137 | 0.090 | 0.805 | 1.018 | -2.961 | 0.196 |

Sum of the work: 5.243 eV. Energy above the relaxed shape: 5.186 eV